**Computed enthalpies of homolysis (gas phase, 298.15 K, some bonds left out, from a machine-learned potential, ±0.019 eV)**

OB(O)C1CCN1:

| bond | radicals formed | enthalpy of homolysis (eV) |
| --- | --- | --- |
| C-H | OB(O)[C]1CCN1 + [H] | 3.673 |
| N-H | OB(O)C1CC[N]1 + [H] | 4.064 |
| C-H | OB(O)C1C[CH]N1 + [H] | 4.100 |
| C-H | OB(O)C1[CH]CN1 + [H] | 4.333 |
| C-B | O[B]O + [CH]1CCN1 | 4.339 |
| O-H | [O]B(O)C1CCN1 + [H] | 4.735 |
| B-O | [OH] + O[B]C1CCN1 | 6.623 |

OCc1cocn1:

| bond | radicals formed | enthalpy of homolysis (eV) |
| --- | --- | --- |
| C-O | [OH] + [CH2]c1cocn1 | 3.591 |
| C-H | O[CH]c1cocn1 + [H] | 3.609 |
| O-H | [O]Cc1cocn1 + [H] | 4.590 |
| C-C | [CH2]O + [c]1cocn1 | 4.655 |
| C-H | OCc1co[c]n1 + [H] | 5.160 |
| C-H | OCc1[c]ocn1 + [H] | 5.284 |

NNc1n[nH]nc1N:

| bond | radicals formed | enthalpy of homolysis (eV) |
| --- | --- | --- |
| N-N | [NH2] + [NH]c1n[nH]nc1N | 2.119 |
| N-H | N[N]c1n[nH]nc1N + [H] | 3.119 |
| N-H | [NH]Nc1n[nH]nc1N + [H] | 3.468 |
| N-H | [NH]c1n[nH]nc1NN + [H] | 3.723 |
| N-H | NNC1=N[N]N=C1N + [H] | 3.743 |
| C-N | [NH]N + Nc1[c]n[nH]n1 | 3.951 |
| C-N | NNc1[c]n[nH]n1 + [NH2] | 4.829 |

CS(=O)C(C)(O)O:

| bond | radicals formed | enthalpy of homolysis (eV) |
| --- | --- | --- |
| C-S | C[S]=O + C[C](O)O | 2.345 |
| C-S | [CH3] + CC(O)(O)[S]=O | 2.487 |
| C-C | CS(=O)[C](O)O + [CH3] | 3.854 |
| C-O | C[C](O)S(C)=O + [OH] | 4.191 |
| C-H | [CH2]S(=O)C(C)(O)O + [H] | 4.383 |
| C-H | [CH2]C(O)(O)S(C)=O + [H] | 4.402 |

CC(N=O)B(O)O:

| bond | radicals formed | enthalpy of homolysis (eV) |
| --- | --- | --- |
| C-N | C[CH]B(O)O + [N]=O | 1.525 |
| C-C | [CH3] + O=N[CH]B(O)O | 2.368 |
| C-H | C[C](N=O)B(O)O + [H] | 2.747 |
| C-B | C[CH]N=O + O[B]O | 3.141 |
| C-H | [CH2]C(N=O)B(O)O + [H] | 4.396 |
| B-O | CC([B]O)N=O + [OH] | 6.492 |

COC(O)CN(C)C:

| bond | radicals formed | enthalpy of homolysis (eV) |
| --- | --- | --- |
| C-N | C[N]CC(O)OC + [CH3] | 3.410 |
| C-N | [CH2]C(O)OC + C[N]C | 3.570 |
| C-C | CO[CH]O + [CH2]N(C)C | 3.586 |
| C-O | C[O] + CN(C)C[CH]O | 3.854 |
| C-H | [CH2]N(C)CC(O)OC + [H] | 4.041 |
| C-H | COC(O)[CH]N(C)C + [H] | 4.092 |
| C-H | CO[C](O)CN(C)C + [H] | 4.116 |
| C-H | [CH2]OC(O)CN(C)C + [H] | 4.202 |
| C-O | CO[CH]CN(C)C + [OH] | 4.391 |

CC(Br)CCCN:

| bond | radicals formed | enthalpy of homolysis (eV) |
| --- | --- | --- |
| C-Br | C[CH]CCCN + [Br] | 3.136 |
| C-C | [CH2]CC(C)Br + [CH2]N | 3.589 |
| C-N | [CH2]CCC(C)Br + [NH2] | 3.738 |
| C-C | [CH2]C(C)Br + [CH2]CN | 3.823 |
| C-C | C[CH]Br + [CH2]CCN | 3.890 |
| C-C | [CH3] + NCCC[CH]Br | 3.892 |
| C-H | CC(Br)CC[CH]N + [H] | 4.008 |
| C-H | CC(Br)[CH]CCN + [H] | 4.167 |
| C-H | C[C](Br)CCCN + [H] | 4.219 |
| C-H | CC(Br)C[CH]CN + [H] | 4.301 |
| N-H | CC(Br)CCC[NH] + [H] | 4.315 |
| C-H | [CH2]C(Br)CCCN + [H] | 4.340 |

C=CCOC=CC(N)=O:

| bond | radicals formed | enthalpy of homolysis (eV) |
| --- | --- | --- |
| C-O | [CH2]C=C + NC(=O)C=C[O] | 2.136 |
| C-H | C=C[CH]OC=CC(N)=O + [H] | 3.619 |
| C-N | C=CCOC=C[C]=O + [NH2] | 4.177 |
| C-C | [CH]=C + [CH2]OC=CC(N)=O | 4.300 |
| C-C | [CH]=COCC=C + N[C]=O | 4.426 |
| C-O | C=CC[O] + [CH]=CC(N)=O | 4.453 |
| C-H | C=[C]COC=CC(N)=O + [H] | 4.736 |
| C-H | C=CCO[C]=CC(N)=O + [H] | 4.746 |
| N-H | C=CCOC=CC([NH])=O + [H] | 4.803 |
| C-H | C=CCOC=[C]C(N)=O + [H] | 4.846 |
| C-H | [CH]=CCOC=CC(N)=O + [H] | 4.863 |